Conformers, computed (isolated molecules, atoms numbered as in the SMILES, hydrogens last, ±0.4 kJ/mol)

C=C[C@@H]1CO[C@H](C(N)=O)C1:

| conformer | shape | relative energy (kJ/mol) |
| --- | --- | --- |
| 1 | C1-C2-C3-C4 -119°; O5-C6-C7-N8 -5°; C6-C7-N8-H18 11° | 0.0 |
| 2 | C1-C2-C3-C4 119°; O5-C6-C7-N8 12°; C6-C7-N8-H18 -12° | 2.2 |
| 3 | C1-C2-C3-C4 -125°; O5-C6-C7-N8 3°; C6-C7-N8-H18 174° | 2.4 |
| 4 | C1-C2-C3-C4 122°; O5-C6-C7-N8 -5°; C6-C7-N8-H18 176° | 3.6 |

C=C[C@@H]1CO[C@H](C=C)C1:

| conformer | shape | relative energy (kJ/mol) |
| --- | --- | --- |
| 1 | C1-C2-C3-C4 -121°; O5-C6-C7-C8 125° | 0.0 |
| 2 | C1-C2-C3-C4 -122°; O5-C6-C7-C8 -4° | 0.8 |
| 3 | C1-C2-C3-C4 124°; O5-C6-C7-C8 126° | 4.1 |
| 4 | C1-C2-C3-C4 121°; O5-C6-C7-C8 -5° | 4.8 |
| 5 | C1-C2-C3-C4 -7°; O5-C6-C7-C8 125° | 5.4 |

C=C[C@@H]1CO[C@@H](CN)C1:

| conformer | shape | relative energy (kJ/mol) |
| --- | --- | --- |
| 1 | C1-C2-C3-C4 -121°; O5-C6-C7-N8 -54°; C6-C7-N8-H19 -65° | 0.0 |
| 2 | C1-C2-C3-C4 -120°; O5-C6-C7-N8 61°; C6-C7-N8-H19 -53° | 0.5 |
| 3 | C1-C2-C3-C4 124°; O5-C6-C7-N8 63°; C6-C7-N8-H19 177° | 1.4 |
| 4 | C1-C2-C3-C4 -7°; O5-C6-C7-N8 63°; C6-C7-N8-H19 -65° | 1.8 |
| 5 | C1-C2-C3-C4 -128°; O5-C6-C7-N8 -59°; C6-C7-N8-H19 -65° | 2.8 |

C=C[C@@H]1CO[C@H](CN)C1:

| conformer | shape | relative energy (kJ/mol) |
| --- | --- | --- |
| 1 | C1-C2-C3-C4 -121°; O5-C6-C7-N8 -57°; C6-C7-N8-H19 66° | 0.0 |
| 2 | C1-C2-C3-C4 -118°; O5-C6-C7-N8 58°; C6-C7-N8-H19 -53° | 2.1 |
| 3 | C1-C2-C3-C4 -121°; O5-C6-C7-N8 -60°; C6-C7-N8-H19 66° | 2.4 |
| 4 | C1-C2-C3-C4 -122°; O5-C6-C7-N8 -58°; C6-C7-N8-H19 -66° | 3.2 |
| 5 | C1-C2-C3-C4 119°; O5-C6-C7-N8 -58°; C6-C7-N8-H19 -177° | 4.5 |